Reaction thermochemistry, calculated (isolated molecules, 298.15 K, ±3 kJ/mol)

reaction	reaction enthalpy (kJ/mol)
COC(=O)c1coc([N+](=O)[O-])n1 + chlorine (ClCl) ⇌ O=C(OCCl)c1coc([N+](=O)[O-])n1 + hydrogen chloride (Cl)	-113.5
COC(=O)c1coc([N+](=O)[O-])n1 + chlorine (ClCl) ⇌ COC(=O)c1nc([N+](=O)[O-])oc1Cl + hydrogen chloride (Cl)	-98.6
COC(=O)c1coc([N+](=O)[O-])n1 + water (O) ⇌ methanol (CO) + O=C(O)c1coc([N+](=O)[O-])n1	23.6
COC(=O)c1coc([N+](=O)[O-])n1 + 3 hydrogen ([H][H]) ⇌ COC(=O)c1coc(N)n1 + 2 water (O)	-531.9
O=[N+]([O-])C=CC(F)(F)F + 1,3-butadiene (C=CC=C) ⇌ O=[N+]([O-])C1CC=CCC1C(F)(F)F	-195.1
O=[N+]([O-])C=CC(F)(F)F + hydrogen bromide (Br) ⇌ O=[N+]([O-])CC(Br)C(F)(F)F	-69.8
O=[N+]([O-])C=CC(F)(F)F + water (O) ⇌ O=[N+]([O-])CC(O)C(F)(F)F	-60.1
O=[N+]([O-])C=CC(F)(F)F + hydrogen chloride (Cl) ⇌ O=[N+]([O-])CC(Cl)C(F)(F)F	-61.9
O=CC1CCCC(O)O1 + chlorine (ClCl) ⇌ O=CC1(Cl)CCCC(O)O1 + hydrogen chloride (Cl)	-135.3
O=CC1CCCC(O)O1 + chlorine (ClCl) ⇌ O=CC1CC(Cl)CC(O)O1 + hydrogen chloride (Cl)	-129.0
O=CC1CCCC(O)O1 + hydrogen ([H][H]) ⇌ OCC1CCCC(O)O1	-85.2
O=CC1CCCC(O)O1 + methylamine (CN) ⇌ CN=CC1CCCC(O)O1 + water (O)	-22.5
ONc1ncc(Br)cn1 + chlorine (ClCl) ⇌ ONc1ncc(Br)c(Cl)n1 + hydrogen chloride (Cl)	-121.1
ONc1ncc(Br)cn1 + hydrogen chloride (Cl) ⇌ ONc1ncc(Cl)cn1 + hydrogen bromide (Br)	5.8
ONc1ncc(Br)cn1 + nitric acid (O[N+](=O)[O-]) ⇌ O=[N+]([O-])c1nc(NO)ncc1Br + water (O)	-92.0
C[Si](C)(C)CNC(=O)CN + methane (C) ⇌ CC(=O)NC[Si](C)(C)C + methylamine (CN)	26.9
C[Si](C)(C)CNC(=O)CN + methane (C) ⇌ ethylamine (CCN) + C[Si](C)(C)CNC=O	44.3
C[Si](C)(C)CNC(=O)CN + chlorine (ClCl) ⇌ C[Si](C)(C)CNC(=O)C(N)Cl + hydrogen chloride (Cl)	-136.0
C[Si](C)(C)CNC(=O)CN + chlorine (ClCl) ⇌ C[Si](C)(C)C(Cl)NC(=O)CN + hydrogen chloride (Cl)	-132.9
CSc1ccnc(CO)c1 + nitric acid (O[N+](=O)[O-]) ⇌ CSc1cc(CO)nc([N+](=O)[O-])c1 + water (O)	-118.4
CSc1ccnc(CO)c1 + nitric acid (O[N+](=O)[O-]) ⇌ CSc1cc(CO)ncc1[N+](=O)[O-] + water (O)	-91.2
CSc1ccnc(CO)c1 + chlorine (ClCl) ⇌ CSc1cc(Cl)nc(CO)c1 + hydrogen chloride (Cl)	-126.7
CSc1ccnc(CO)c1 + chlorine (ClCl) ⇌ OCc1cc(SCCl)ccn1 + hydrogen chloride (Cl)	-100.4